# Electron affinities of radicals (calculated, gas phase, 298.15 K, machine-learned potential, ±1.9 kJ/mol)

radical: anion | electron affinity (kJ/mol)
[CH2]S(=O)(=O)c1cc(C#N)n[nH]1: [CH2-]S(=O)(=O)c1cc(C#N)n[nH]1 | 306
CS(=O)(=O)C1=CC(C#N)=N[N]1: CS(=O)(=O)c1cc(C#N)n[n-]1 | 452
CC(=C[O])C1CC1: CC(=C[O-])C1CC1 | 146
O=C1OC([S])CC1S: O=C1OC([S-])CC1S | 293
O=C1OC(S)C[C]1S: O=C1OC(S)C[C-]1S | 195
O=C1OC(S)CC1[S]: O=C1OC(S)CC1[S-] | 295